Distorted molecules, calculated positions (Å) and forces (meV/Å, ±9). Atoms in the order of the SMILES, hydrogens last

**FC(F)(F)O[C@H]1N[C@H]1Cl**

Energy above the relaxed shape: 743 meV

Positions:
F1 -2.672 0.610 -1.133
C2 -1.428 0.856 -0.780
F3 -0.652 0.804 -1.862
F4 -1.360 2.112 -0.319
O5 -1.072 -0.043 0.158
C6 0.263 0.056 0.572
N7 0.657 -1.046 1.396
C8 1.266 -0.911 0.086
Cl9 0.907 -1.980 -0.951
H10 0.567 1.065 0.820
H11 1.276 -0.782 2.151
H12 2.296 -0.597 0.002

Forces:
F1 2 2 -7
C2 -3 -15 85
F3 14 1 -34
F4 -3 -6 -17
O5 -25 -8 -108
C6 127 465 440
N7 -97 85 688
C8 1961 4873 4320
Cl9 -1963 -5941 -5824
H10 -40 -22 37
H11 -58 115 17
H12 85 452 404

**C=C(/C=C/SC)CC(C)=O**

Energy above the relaxed shape: 1431 meV

Positions:
C1 -1.784 -1.261 1.897
C2 -0.756 -0.703 1.227
C3 -0.830 0.789 0.903
C4 0.178 1.411 0.376
S5 0.179 3.095 0.077
C6 1.655 3.331 -1.063
C7 0.440 -1.399 0.788
C8 0.516 -1.519 -0.664
C9 -0.596 -2.066 -1.515
O10 1.656 -1.204 -1.147
H11 -2.673 -0.693 2.131
H12 -1.861 -2.267 2.066
H13 -1.740 1.428 1.159
H14 1.196 0.951 0.091
H15 1.638 4.278 -1.298
H16 1.402 2.749 -1.966
H17 2.485 3.014 -0.513
H18 0.349 -2.503 1.239
H19 1.351 -0.965 1.240
H20 -1.001 -2.913 -0.999
H21 -1.334 -1.227 -1.424
H22 -0.251 -2.200 -2.544

Forces:
C1 133 2125 -1080
C2 -2308 2745 931
C3 -2448 -1941 1625
C4 4165 390 -1769
S5 362 1522 -528
C6 -2909 -5226 748
C7 -101 -3007 2489
C8 5106 367 -2417
C9 142 2093 764
O10 -3219 -792 425
H11 88 242 86
H12 175 -2392 561
H13 1034 -1351 -269
H14 -1877 302 546
H15 183 5075 -1001
H16 640 69 483
H17 1406 -414 329
H18 304 2061 -1001
H19 -363 -214 -648
H20 -376 -624 -185
H21 104 -867 -500
H22 -241 -160 414

**C#C[C@H](O)CC(=O)CN(C)C**

Energy above the relaxed shape: 1815 meV

Positions:
C1 2.632 1.550 -1.004
C2 2.333 0.418 -0.720
C3 1.949 -0.953 -0.344
O4 0.963 -1.482 -1.194
C5 1.552 -1.013 1.145
C6 0.395 -0.262 1.412
O7 0.654 0.875 2.281
C8 -0.979 -0.353 1.071
N9 -1.159 0.064 -0.319
C10 -1.124 1.519 -0.438
C11 -2.420 -0.453 -0.833
H12 2.902 2.544 -1.263
H13 2.823 -1.593 -0.463
H14 0.178 -0.901 -1.098
H15 2.418 -0.762 1.754
H16 1.250 -2.042 1.348
H17 -1.673 0.172 1.740
H18 -1.169 -1.426 1.126
H19 -1.936 1.985 0.133
H20 -1.226 1.789 -1.487
H21 -0.175 1.901 -0.072
H22 -3.278 -0.086 -0.253
H23 -2.413 -1.541 -0.798
H24 -2.542 -0.140 -1.868

Forces:
C1 7 -2 -11
C2 -24 -17 58
C3 330 -226 -372
O4 -12 -16 86
C5 1091 -2314 -1264
C6 2081 9796 7507
O7 -1305 -5551 -4277
C8 -1744 -1408 -1248
N9 -297 -62 -337
C10 55 52 15
C11 -54 -2 -50
H12 1 -1 3
H13 18 6 -13
H14 -12 21 -58
H15 -417 339 126
H16 427 -430 -172
H17 518 36 134
H18 -652 -195 -189
H19 -12 4 2
H20 -1 -28 7
H21 -10 -11 41
H22 16 -1 -10
H23 3 7 2
H24 -5 5 20

**O=C(NCF)N[C@H]1CO1**

Energy above the relaxed shape: 1813 meV

Positions:
O1 -0.598 0.740 2.214
C2 -0.238 0.338 1.083
N3 1.026 0.115 0.664
C4 2.144 0.621 1.382
F5 2.329 2.071 1.153
N6 -1.175 0.177 0.069
C7 -0.926 -0.824 -1.073
C8 -1.672 -0.557 -2.214
O9 -0.207 -0.419 -2.005
H10 1.206 0.129 -0.454
H11 3.064 -0.007 1.189
H12 1.897 0.464 2.503
H13 -2.146 0.091 0.414
H14 -0.553 -1.817 -0.673
H15 -2.358 0.335 -2.242
H16 -1.866 -1.390 -2.883

Forces:
O1 1337 -1124 -2182
C2 -2796 1584 1849
N3 2836 248 -3878
C4 -334 115 2380
F5 20 -2801 216
N6 -728 -1630 -932
C7 -1458 -2712 9664
C8 -1600 94 -2128
O9 2987 3544 -6062
H10 -887 -43 3622
H11 -839 1463 -388
H12 409 781 -1825
H13 1118 243 -28
H14 -1279 728 -203
H15 1384 -833 -117
H16 -170 341 16

**CCc1ccc(NC(C)=O)cc1**

Energy above the relaxed shape: 6632 meV

Positions:
C1 0.140 -3.547 -1.946
C2 -0.163 -3.349 -0.383
C3 -0.207 -1.837 -0.084
C4 -1.445 -1.097 -0.324
C5 -1.233 0.424 -0.059
C6 -0.266 0.886 0.367
N7 -0.242 2.296 0.585
C8 0.623 3.099 0.794
C9 0.113 4.534 1.146
O10 1.882 2.828 1.344
C11 0.909 0.216 0.571
C12 0.922 -1.114 0.308
H13 -0.492 -3.146 -2.613
H14 0.170 -4.616 -2.119
H15 1.137 -3.256 -2.164
H16 -1.060 -3.814 -0.171
H17 0.506 -3.933 0.331
H18 -2.348 -1.573 -0.564
H19 -2.306 0.904 -0.146
H20 -1.089 2.808 0.426
H21 1.137 5.280 1.115
H22 -0.226 4.726 2.015
H23 -0.400 4.913 0.349
H24 1.968 0.636 0.790
H25 1.878 -1.701 0.517

Forces:
C1 2282 -2630 4078
C2 2070 1187 -918
C3 -3458 -248 -935
C4 5866 2417 1911
C5 -20574 -11325 -7329
C6 14524 9581 6022
N7 -6997 -4974 -2574
C8 12306 6317 8358
C9 8095 82 -6102
O10 -5067 856 -3435
C11 4636 -946 274
C12 1564 -1983 661
H13 -2544 1800 -1819
H14 -229 -381 -121
H15 869 705 -151
H16 -2329 -507 249
H17 -43 1024 -1320
H18 -1078 -159 -387
H19 2558 -189 65
H20 -950 -777 -324
H21 -2591 -2250 56
H22 -2833 432 6106
H23 -2080 1056 -1799
H24 -2647 27 -68
H25 -1352 885 -497

**CP(C)[C@H]1C[C@H]1CC#N**

Energy above the relaxed shape: 1507 meV

Positions:
C1 2.152 0.816 -1.345
P2 0.377 0.738 -0.885
C3 -0.226 -0.404 -2.188
C4 0.514 -0.430 0.504
C5 0.744 0.121 1.895
C6 -0.562 -0.525 1.559
C7 -1.809 0.326 1.477
C8 -2.776 -0.236 0.531
N9 -3.423 -0.649 -0.137
H10 2.576 -0.179 -1.489
H11 2.261 1.384 -2.268
H12 2.709 1.331 -0.563
H13 0.385 -1.305 -2.248
H14 -0.199 0.105 -3.151
H15 -1.258 -0.682 -1.980
H16 1.018 -1.365 0.282
H17 0.749 1.197 2.000
H18 1.427 -0.405 2.544
H19 -0.730 -1.517 1.956
H20 -1.560 1.333 1.144
H21 -2.283 0.404 2.455

Forces:
C1 3 16 5
P2 9 -14 8
C3 -6 18 12
C4 -7 7 -10
C5 11 -37 7
C6 -29 55 0
C7 -26 11 2
C8 16146 10270 16673
N9 -16142 -10285 -16678
H10 3 1 2
H11 1 -4 -2
H12 -10 -10 -9
H13 10 -15 -1
H14 -1 3 -7
H15 -3 -3 -4
H16 2 -2 3
H17 -8 10 1
H18 -1 7 -8
H19 11 -10 6
H20 6 -22 23
H21 29 4 -23